Bond dissociation enthalpy by substituent (calculated, gas phase, 298.15 K, from a machine-learned potential, ±1.8 kJ/mol)

{"substituent": "ethynyl", "molecule": "C#CCOCBr", "product": "C#C[CH2] + [O]CBr", "bond_dissociation_enthalpy_kj_per_mol": 304}
{"substituent": "cyano", "molecule": "N#CCOCBr", "product": "[CH2]C#N + [O]CBr", "bond_dissociation_enthalpy_kj_per_mol": 312}
{"substituent": "acetyl", "molecule": "CC(=O)COCBr", "product": "[CH2]C(C)=O + [O]CBr", "bond_dissociation_enthalpy_kj_per_mol": 328}
{"substituent": "carboxy", "molecule": "O=C(O)COCBr", "product": "[CH2]C(=O)O + [O]CBr", "bond_dissociation_enthalpy_kj_per_mol": 333}
{"substituent": "methylthio", "molecule": "CSCOCBr", "product": "[CH2]SC + [O]CBr", "bond_dissociation_enthalpy_kj_per_mol": 334}
{"substituent": "dimethylamino", "molecule": "CN(C)COCBr", "product": "[CH2]N(C)C + [O]CBr", "bond_dissociation_enthalpy_kj_per_mol": 345}
{"substituent": "acetamido", "molecule": "CC(=O)NCOCBr", "product": "[CH2]NC(C)=O + [O]CBr", "bond_dissociation_enthalpy_kj_per_mol": 347}
{"substituent": "amino", "molecule": "NCOCBr", "product": "[CH2]N + [O]CBr", "bond_dissociation_enthalpy_kj_per_mol": 354}
{"substituent": "methylsulfonyl", "molecule": "CS(=O)(=O)COCBr", "product": "[CH2]S(C)(=O)=O + [O]CBr", "bond_dissociation_enthalpy_kj_per_mol": 360}
{"substituent": "ethyl", "molecule": "CCCOCBr", "product": "[CH2]CC + [O]CBr", "bond_dissociation_enthalpy_kj_per_mol": 364}
{"substituent": "isopropyl", "molecule": "CC(C)COCBr", "product": "[CH2]C(C)C + [O]CBr", "bond_dissociation_enthalpy_kj_per_mol": 365}
{"substituent": "tert-butyl", "molecule": "CC(C)(C)COCBr", "product": "[CH2]C(C)(C)C + [O]CBr", "bond_dissociation_enthalpy_kj_per_mol": 368}